Deprotonation enthalpies, calculated (gas phase, 298.15 K, ±0.03 eV)

CC(=O)COC(=O)C=COC(F)(F)F

| ion formed | atom | deprotonation enthalpy (eV) |
| --- | --- | --- |
| CC(=O)[CH-]OC(=O)C=COC(F)(F)F | C | 15.379 |
| [CH2-]C(=O)COC(=O)C=COC(F)(F)F | C | 15.533 |

CC(=O)NCOC(=O)C=Cc1ccc(N)cc1

| ion formed | atom | deprotonation enthalpy (eV) |
| --- | --- | --- |
| CC(=O)NCOC(=O)C=Cc1ccc([NH-])cc1 | N | 14.949 |
| CC(=O)[N-]COC(=O)C=Cc1ccc(N)cc1 | N | 15.416 |
| [CH2-]C(=O)NCOC(=O)C=Cc1ccc(N)cc1 | C | 16.097 |

CC(=O)OC=CC(=O)OCCCO

| ion formed | atom | deprotonation enthalpy (eV) |
| --- | --- | --- |
| [CH2-]C(=O)OC=CC(=O)OCCCO | C | 15.129 |
| CC(=O)OC=CC(=O)OCCC[O-] | O | 15.985 |

CC(=O)OC=CC(=O)OCc1ccc(F)cc1

| ion formed | atom | deprotonation enthalpy (eV) |
| --- | --- | --- |
| [CH2-]C(=O)OC=CC(=O)OCc1ccc(F)cc1 | C | 15.191 |

CC(=O)OC=CC(=O)OCc1cccs1

| ion formed | atom | deprotonation enthalpy (eV) |
| --- | --- | --- |
| [CH2-]C(=O)OC=CC(=O)OCc1cccs1 | C | 15.231 |

CC(=O)OCOC(=O)C=CC1CC1

| ion formed | atom | deprotonation enthalpy (eV) |
| --- | --- | --- |
| [CH2-]C(=O)OCOC(=O)C=CC1CC1 | C | 15.809 |

CC(C)(C)C=CC(=O)OCCC(=O)O

| ion formed | atom | deprotonation enthalpy (eV) |
| --- | --- | --- |
| CC(C)(C)C=CC(=O)OCCC(=O)[O-] | O | 14.799 |
| CC(C)(C)C=CC(=O)OC[CH-]C(=O)O | C | 15.497 |

CC(C)(C)C=CC(=O)OCCCO

| ion formed | atom | deprotonation enthalpy (eV) |
| --- | --- | --- |
| CC(C)(C)C=CC(=O)OCCC[O-] | O | 16.128 |